# Bond lengths and angles (calculated, isolated molecules, atoms numbered as in the SMILES, hydrogens last)

## CCO[C@@H]1Cc2ncsc21

bond: length (Å)
C1-C2: 1.508
C2-O3: 1.417
O3-C4: 1.392
C4-C5: 1.569
C5-C6: 1.513
C6:N7: 1.365
N7:C8: 1.307
C8:S9: 1.748
S9:C10: 1.707
C10-C4: 1.534
C10:C6: 1.353
C1-H11: 1.088
C1-H12: 1.088
C1-H13: 1.089
C2-H14: 1.096
C2-H15: 1.096
C4-H16: 1.095
C5-H17: 1.087
C5-H18: 1.088
C8-H19: 1.079

angle: value (degrees)
C1-C2-O3: 108.2
C2-O3-C4: 112.0
O3-C4-C5: 112.6
O3-C4-C10: 117.9
C5-C4-C10: 86.3
C4-C5-C6: 85.5
C5-C6-N7: 145.5
C5-C6-C10: 95.4
N7-C6-C10: 118.9
C6-N7-C8: 106.7
N7-C8-S9: 117.1
C8-S9-C10: 87.7
S9-C10-C4: 156.8
S9-C10-C6: 109.6

## C=C(C)[SiH2]OCN

bond: length (Å)
C1=C2: 1.339
C2-C3: 1.505
C2-Si4: 1.859
Si4-O5: 1.642
O5-C6: 1.432
C6-N7: 1.424
C1-H8: 1.085
C1-H9: 1.083
C3-H10: 1.091
C3-H11: 1.090
C3-H12: 1.091
Si4-H13: 1.473
Si4-H14: 1.480
C6-H15: 1.091
C6-H16: 1.092
N7-H17: 1.010
N7-H18: 1.010

angle: value (degrees)
C1-C2-C3: 121.4
C1-C2-Si4: 119.4
C3-C2-Si4: 119.2
C2-Si4-O5: 111.0
Si4-O5-C6: 121.8
O5-C6-N7: 112.4